Heats of reaction (computed, gas phase, 298.15 K, ±0.6 kcal/mol)

reaction,type,reaction enthalpy (kcal/mol),ΔG (kcal/mol),log10 K
C#CC1CCCSC1 + chlorine (ClCl) -> C#CC1(Cl)CCCSC1 + hydrogen chloride (Cl),chlorination of a saturated carbon,-28.6,-27.8,20.4
C#CC1CCCSC1 + methane (C) -> acetylene (C#C) + CC1CCCSC1,exchange of groups with methane,6.4,6.5,-4.8
C#CC1CCOC1CO -> C#CC1CCOC1C=O + hydrogen ([H][H]),loss of hydrogen from the alcohol,21.4,12.5,-9.2
C#CC1CCOC1CO + chlorine (ClCl) -> C#CC1(Cl)CCOC1CO + hydrogen chloride (Cl),chlorination of a saturated carbon,-26.1,-25.1,18.4
C#CC1CCOCC1S(N)(=O)=O + chlorine (ClCl) -> C#CC1(Cl)CCOCC1S(N)(=O)=O + hydrogen chloride (Cl),chlorination of a saturated carbon,-24.3,-23.2,17.0
C#CC1CCOCC1S(N)(=O)=O + hydrogen ([H][H]) -> C=CC1CCOCC1S(N)(=O)=O,hydrogenation of the C#C bond to C=C,-40.0,-30.7,22.5
C#CC1CCSC1N + chlorine (ClCl) -> C#CC1CCSC1(N)Cl + hydrogen chloride (Cl),chlorination of a saturated carbon,-30.1,-29.8,21.9
C#CC1CCSC1N + hydrogen peroxide (OO) -> C#CC1CCS(=O)C1N + water (O),oxidation of the sulfur atom with hydrogen peroxide,-52.1,-50.8,37.3
C#CC1CCSCS1 + chlorine (ClCl) -> C#CC1(Cl)CCSCS1 + hydrogen chloride (Cl),chlorination of a saturated carbon,-26.6,-25.9,19.0
C#CC1CCSCS1 + hydrogen peroxide (OO) -> C#CC1CCS(=O)CS1 + water (O),oxidation of the sulfur atom with hydrogen peroxide,-52.3,-50.9,37.3